Reaction energies (computed, isolated molecules, 298.15 K, ±0.5 to 1.1 kcal/mol)

reaction: heat of reaction (kcal/mol), Gibbs energy of reaction (kcal/mol)
CC1CCCC1c1ccccc1 + ClCl -> CC1CCCC1c1ccccc1Cl + Cl: -29.2, -28.3
CC1CCCC1c1ccccc1 + O[N+](=O)[O-] -> CC1CCCC1c1ccc([N+](=O)[O-])cc1 + O: -31.3, -29.8
CC1CCCC1c1ccccc1 + ClCl -> CC1CC(Cl)CC1c1ccccc1 + Cl: -32.1, -30.7
CC1CCCC1c1ccccc1 + ClCl -> CC1CCC(Cl)C1c1ccccc1 + Cl: -31.4, -30.8
CC1CCCC1c1ccccc1 + ClCl -> CC1CCCC1c1cccc(Cl)c1 + Cl: -29.8, -29.2
CC1CCCC1c1ccccc1 + O[N+](=O)[O-] -> CC1CCCC1c1ccccc1[N+](=O)[O-] + O: -27.9, -26.2
NC(C(=O)O)C(=O)NCC=O + CN -> CN=CCNC(=O)C(N)C(=O)O + O: -6.6, -5.1
NC(C(=O)O)C(=O)NCC=O + ClCl -> NC(C(=O)O)C(=O)NC(Cl)C=O + Cl: -25.1, -24.2
NC(C(=O)O)C(=O)NCC=O + C -> C=O + CCNC(=O)C(N)C(=O)O: 9.1, 7.8
NC(C(=O)O)C(=O)NCC=O + O -> NC(C(=O)O)C(=O)NCC(O)O: -8.9, 3.4
NC(C(=O)O)C(=O)NCC=O + NO -> NC(C(=O)O)C(=O)NCC=NO + O: -12.6, -11.1
NC(C(=O)O)C(=O)NCC=O + O -> NC(C(=O)O)C(=O)O + NCC=O: 9.7, 8.3
NC(C(=O)O)C(=O)NCC=O + OO -> NC(C(=O)O)C(=O)NCC(=O)O + O: -87.5, -86.1
NC(C(=O)O)C(=O)NCC=O + CO -> COC(O)CNC(=O)C(N)C(=O)O: -12.1, 1.3
CC(CF)CC=O + C -> CCCC=O + CCF: 4.1, 1.7
CC(CF)CC=O + O -> CC(CF)CC(O)O: -6.3, 5.0
CC(CF)CC=O + CO -> COC(O)CC(C)CF: -11.1, 1.7
CC(CF)CC=O + ClCl -> O=CCC(CF)CCl + Cl: -28.2, -27.6
CC(CF)CC=O + ClCl -> CC(CC=O)C(F)Cl + Cl: -31.6, -30.9
CC(CF)CC=O + OO -> CC(CF)CC(=O)O + O: -88.8, -87.4
CC(CF)CC=O + CN -> CN=CCC(C)CF + O: -4.8, -3.5
CC(CF)CC=O + C#N -> CC(CF)CC(O)C#N: -12.3, -1.4
NC(=O)CC#CCC1CC1 + [H][H] -> CC(C)CC#CCC(N)=O: -38.3, -30.6
NC(=O)CC#CCC1CC1 + O -> N + O=C(O)CC#CCC1CC1: 3.6, 3.6
NC(=O)CC#CCC1CC1 + C -> CC#CCC(N)=O + CC1CC1: 2.8, -0.3
NC(=O)CC#CCC1CC1 + C -> C#CCC1CC1 + CCC(N)=O: 7.1, 4.4
NC(=O)CC#CCC1CC1 + [H][H] -> NC(=O)CC=CCC1CC1: -38.4, -29.6
NC(=O)CC#CCC1CC1 + ClCl -> NC(=O)CC#CC(Cl)C1CC1 + Cl: -28.0, -27.5
NC(=O)CC#CCC1CC1 + [H][H] -> CCCCC#CCC(N)=O: -36.3, -28.9
NC(=O)CC#CCC1CC1 + ClCl -> NC(=O)CC#CCC1(Cl)CC1 + Cl: -30.3, -29.6
Cc1ncc(NC(=O)NCc2cnsn2)cc1C#N + O -> Cc1ncc(NC(=O)O)cc1C#N + NCc1cnsn1: 4.1, 1.4
Cc1ncc(NC(=O)NCc2cnsn2)cc1C#N + O -> Cc1ncc(N)cc1C#N + O=C(O)NCc1cnsn1: -0.3, -2.9
Cc1ncc(NC(=O)NCc2cnsn2)cc1C#N + ClCl -> Cc1ncc(NC(=O)NC(Cl)c2cnsn2)cc1C#N + Cl: -29.2, -28.9
Cc1ncc(NC(=O)NCc2cnsn2)cc1C#N + ClCl -> N#Cc1cc(NC(=O)NCc2cnsn2)cnc1CCl + Cl: -25.2, -23.8
Cc1ncc(NC(=O)NCc2cnsn2)cc1C#N + ClCl -> Cc1nc(Cl)c(NC(=O)NCc2cnsn2)cc1C#N + Cl: -32.1, -31.3
Cc1ncc(NC(=O)NCc2cnsn2)cc1C#N + O[N+](=O)[O-] -> Cc1ncc(NC(=O)NCc2cnsn2)c([N+](=O)[O-])c1C#N + O: -22.3, -20.1
Cc1ncc(NC(=O)NCc2cnsn2)cc1C#N + ClCl -> Cc1ncc(NC(=O)NCc2cnsn2)c(Cl)c1C#N + Cl: -27.7, -26.8
Cc1ncc(NC(=O)NCc2cnsn2)cc1C#N + O -> Cc1ncc(NC(=O)NCc2cnsn2)cc1C(N)=O: -16.2, -4.1
COc1cccc(OCC#N)c1 + O -> COc1cccc(OCC(N)=O)c1: -22.8, -11.3
COc1cccc(OCC#N)c1 + C -> CC#N + COc1cccc(OC)c1: -2.0, -3.4
COc1cccc(OCC#N)c1 + O[N+](=O)[O-] -> COc1cc(OCC#N)cc([N+](=O)[O-])c1 + O: -29.7, -28.3
COc1cccc(OCC#N)c1 + O[N+](=O)[O-] -> COc1ccc([N+](=O)[O-])c(OCC#N)c1 + O: -26.5, -25.1
COc1cccc(OCC#N)c1 + ClCl -> N#CCOc1cccc(OCCl)c1 + Cl: -30.3, -29.5
COc1cccc(OCC#N)c1 + ClCl -> COc1cccc(OC(Cl)C#N)c1 + Cl: -25.5, -25.0
COc1cccc(OCC#N)c1 + C -> C#N + CCOc1cccc(OC)c1: 2.9, 2.2
COc1cccc(OCC#N)c1 + ClCl -> COc1ccc(Cl)c(OCC#N)c1 + Cl: -26.7, -26.3
CSC1CCN(C(C)C)C(=O)C1 + ClCl -> CSC1CCN(C(C)(C)Cl)C(=O)C1 + Cl: -27.3, -26.0
CSC1CCN(C(C)C)C(=O)C1 + OO -> CC(C)N1CCC(S(C)=O)CC1=O + O: -52.1, -50.4
CSC1CCN(C(C)C)C(=O)C1 + ClCl -> CC(C)N1CCC(SCCl)CC1=O + Cl: -26.7, -25.8
CSC1CCN(C(C)C)C(=O)C1 + C -> CC + CCN1CCC(SC)CC1=O: 4.1, 2.8
CP(C)C(CN)CC(F)F + ClCl -> CP(C)C(CN)CC(F)(F)Cl + Cl: -30.6, -29.2
CP(C)C(CN)CC(F)F + C -> CC(CC(F)F)P(C)C + CN: 4.6, 2.5
CP(C)C(CN)CC(F)F + ClCl -> CP(CCl)C(CN)CC(F)F + Cl: -27.0, -25.6
CP(C)C(CN)CC(F)F + C -> CCN + CP(C)CCC(F)F: 2.7, 0.1
O=Cc1cccnc1C(F)(F)F + ClCl -> O=Cc1c(Cl)ccnc1C(F)(F)F + Cl: -23.2, -22.6
O=Cc1cccnc1C(F)(F)F + [H][H] -> OCc1cccnc1C(F)(F)F: -17.2, -8.4
O=Cc1cccnc1C(F)(F)F + C -> C=O + Cc1cccnc1C(F)(F)F: 8.5, 7.0
O=Cc1cccnc1C(F)(F)F + CO -> COC(O)c1cccnc1C(F)(F)F: -9.3, 3.9
O=Cc1cccnc1C(F)(F)F + O -> OC(O)c1cccnc1C(F)(F)F: -4.1, 7.5
O=Cc1cccnc1C(F)(F)F + C#N -> N#CC(O)c1cccnc1C(F)(F)F: -9.9, 1.3
O=Cc1cccnc1C(F)(F)F + O[N+](=O)[O-] -> O=Cc1c([N+](=O)[O-])ccnc1C(F)(F)F + O: -19.2, -17.6
O=Cc1cccnc1C(F)(F)F + O[N+](=O)[O-] -> O=Cc1ccc([N+](=O)[O-])nc1C(F)(F)F + O: -25.3, -24.0
Sc1cc2ccc(Cl)cc2o1 + O[N+](=O)[O-] -> O=[N+]([O-])c1cc2cc(S)oc2cc1Cl + O: -22.9, -21.7
Sc1cc2ccc(Cl)cc2o1 + O[N+](=O)[O-] -> O=[N+]([O-])c1c(Cl)ccc2cc(S)oc12 + O: -19.7, -18.6
Sc1cc2ccc(Cl)cc2o1 + ClCl -> Sc1cc2ccc(Cl)c(Cl)c2o1 + Cl: -25.6, -25.1
Sc1cc2ccc(Cl)cc2o1 + ClCl -> Sc1cc2c(Cl)cc(Cl)cc2o1 + Cl: -28.7, -28.3
CC(C=O)c1ccc(C(F)(F)F)cc1 + O -> CC(c1ccc(C(F)(F)F)cc1)C(O)O: -8.2, 3.9
CC(C=O)c1ccc(C(F)(F)F)cc1 + OO -> CC(C(=O)O)c1ccc(C(F)(F)F)cc1 + O: -88.1, -86.4
CC(C=O)c1ccc(C(F)(F)F)cc1 + C#N -> CC(c1ccc(C(F)(F)F)cc1)C(O)C#N: -14.3, -2.5
CC(C=O)c1ccc(C(F)(F)F)cc1 + O[N+](=O)[O-] -> CC(C=O)c1ccc(C(F)(F)F)c([N+](=O)[O-])c1 + O: -21.6, -19.8
CC(C=O)c1ccc(C(F)(F)F)cc1 + C -> C=O + CC(C)c1ccc(C(F)(F)F)cc1: 9.9, 9.0
CC(C=O)c1ccc(C(F)(F)F)cc1 + [H][H] -> CC(CO)c1ccc(C(F)(F)F)cc1: -18.0, -8.9
CC(C=O)c1ccc(C(F)(F)F)cc1 + ClCl -> CC(Cl)(C=O)c1ccc(C(F)(F)F)cc1 + Cl: -28.7, -27.6
CC(C=O)c1ccc(C(F)(F)F)cc1 + ClCl -> O=CC(CCl)c1ccc(C(F)(F)F)cc1 + Cl: -27.3, -26.5
CN=CCc1cccs1 + C -> CC=NC + Cc1cccs1: 1.9, -0.4
CN=CCc1cccs1 + ClCl -> CN=CC(Cl)c1cccs1 + Cl: -27.8, -27.1
CN=CCc1cccs1 + [H][H] -> CNCCc1cccs1: -20.9, -11.9
CN=CCc1cccs1 + O[N+](=O)[O-] -> CN=CCc1ccc([N+](=O)[O-])s1 + O: -26.8, -25.4
CN=CCc1cccs1 + C -> C=NC + CCc1cccs1: 7.7, 5.9
CN=CCc1cccs1 + ClCl -> CN=CCc1cc(Cl)cs1 + Cl: -27.8, -27.2
CN=CCc1cccs1 + ClCl -> CN=CCc1sccc1Cl + Cl: -28.6, -28.0
CN=CCc1cccs1 + ClCl -> ClCN=CCc1cccs1 + Cl: -27.8, -27.2